Enthalpies of homolysis of COC(=O)C(=O)CC=O (calculated, isolated molecules, 298.15 K, some bonds left out, ±0.5 kcal/mol)

bond  radicals formed                              enthalpy of homolysis (kcal/mol)
C-C   [CH2]C(=O)C(=O)OC + formyl radical ([CH]=O)  74.7
C-C   COC(=O)[C]=O + [CH2]C=O                      76.5
C-C   CO[C]=O + O=[C]CC=O                          80.7
C-H   COC(=O)C(=O)C[C]=O + hydrogen atom ([H])     89.8
C-H   COC(=O)C(=O)[CH]C=O + hydrogen atom ([H])    89.9
C-O   methoxy radical (C[O]) + O=[C]C(=O)CC=O      96.2
C-H   [CH2]OC(=O)C(=O)CC=O + hydrogen atom ([H])   99.8